**Tautomeric equilibria, computed (isolated molecules, 298.15 K, from a machine-learned potential, ±0.5 kcal/mol)**

tautomer A       tautomer B       ΔH (A to B) (kcal/mol)  ΔG (A to B) (kcal/mol)  B at equilibrium (%)
C=C(O)OCCCCCC#N  CC(=O)OCCCCCC#N  -26.7                   -26.0                   >99